# Bond dissociation enthalpies (computed, gas phase, 298.15 K, from a machine-learned potential, ±2 kJ/mol)

## COC(=O)c1cccc(C(=O)O)c1

bond  radicals formed                                    bond dissociation enthalpy (kJ/mol)
C-H   COC(=O)c1[c]c(C(=O)O)ccc1 + hydrogen atom ([H])    480.8
C-H   COC(=O)c1cc[c]c(C(=O)O)c1 + hydrogen atom ([H])    477.4
C-H   COC(=O)c1[c]ccc(C(=O)O)c1 + hydrogen atom ([H])    477.2
C-H   COC(=O)c1c[c]cc(C(=O)O)c1 + hydrogen atom ([H])    474.7
O-H   COC(=O)c1cccc(C([O])=O)c1 + hydrogen atom ([H])    459.4
C-O   COC(=O)c1cccc([C]=O)c1 + hydroxyl radical ([OH])   459.3
C-C   CO[C]=O + O=C(O)c1c[c]ccc1                         450.8
C-C   COC(=O)c1c[c]ccc1 + O=[C]O                         446.6
C-O   methoxy radical (C[O]) + O=[C]c1cccc(C(=O)O)c1     422.9
C-H   [CH2]OC(=O)c1cccc(C(=O)O)c1 + hydrogen atom ([H])  415.7
C-O   methyl radical ([CH3]) + [O]C(=O)c1cccc(C(=O)O)c1  369.4

## COC(=O)c1cccc(C(=O)OC)c1

bond  radicals formed                                     bond dissociation enthalpy (kJ/mol)
C-H   COC(=O)c1[c]c(C(=O)OC)ccc1 + hydrogen atom ([H])    480.0
C-H   COC(=O)c1[c]ccc(C(=O)OC)c1 + hydrogen atom ([H])    476.8
C-H   COC(=O)c1c[c]cc(C(=O)OC)c1 + hydrogen atom ([H])    474.3
C-C   CO[C]=O + COC(=O)c1c[c]ccc1                         450.9
C-O   methoxy radical (C[O]) + COC(=O)c1cccc([C]=O)c1     422.1
C-H   [CH2]OC(=O)c1cccc(C(=O)OC)c1 + hydrogen atom ([H])  415.4
C-O   methyl radical ([CH3]) + COC(=O)c1cccc(C([O])=O)c1  368.2